One bond to hydrogen stretched or pressed: calculated positions (Å) and forces (meV/Å, ±9); atoms in the order of the SMILES, hydrogens last

molecule,bond,relaxed length (Å),length (Å),"force on H, away from its neighbour (meV/Å)",energy above the relaxed shape (meV)
C=C(/C=C\c1ccc([N+](=O)[O-])cc1)CF,C14–H24,1.088,1.002,3673,145
CC(=O)[C@H]1CCC[C@H]1C(=O)OO,C1–H13,1.085,0.998,3831,153
COC(=O)[C@H](N)CC(N)=O,C1–H12,1.087,1.413,-4548,1007
NC/C=C/C=C/C=C/C(=O)O,C2–H14,1.093,0.961,6246,358

C=C(/C=C\c1ccc([N+](=O)[O-])cc1)CF:

atom x y z Fx Fy Fz
C1 1.634 1.712 -0.954 -5 -2 7
C2 1.051 2.266 0.112 -100 30 29
C3 -0.411 2.405 0.244 -24 -23 -18
C4 -1.324 1.430 0.134 -17 38 0
C5 -1.061 -0.010 -0.030 23 -23 1
C6 -0.076 -0.663 0.720 24 5 26
C7 0.142 -2.024 0.570 -26 14 -30
C8 -0.636 -2.726 -0.339 -11 14 9
N9 -0.408 -4.165 -0.505 -6 -9 -30
O10 -1.101 -4.759 -1.319 -7 0 4
O11 0.462 -4.684 0.177 21 -7 22
C12 -1.633 -2.117 -1.084 -11 6 -9
C13 -1.844 -0.756 -0.915 -17 -5 -1
C14 1.872 2.839 1.222 -3388 418 565
F15 1.588 2.165 2.408 -43 -43 77
H16 1.046 1.331 -1.778 14 2 3
H17 2.710 1.633 -1.021 15 -3 -6
H18 -0.771 3.409 0.444 5 -2 -2
H19 -2.370 1.712 0.178 16 -2 2
H20 0.511 -0.101 1.432 -17 -6 -14
H21 0.892 -2.543 1.144 18 -9 17
H22 -2.223 -2.704 -1.770 11 7 8
H23 -2.622 -0.263 -1.482 5 -5 -1
H24 2.852 2.736 1.038 3591 -396 -662
H25 1.638 3.891 1.390 -74 4 6

CC(=O)[C@H]1CCC[C@H]1C(=O)OO:

atom x y z Fx Fy Fz
C1 0.751 2.276 1.388 2109 -2930 -473
C2 0.047 1.261 0.531 85 -58 23
O3 -0.961 1.524 -0.088 -19 26 -7
C4 0.651 -0.129 0.488 -1 -31 -24
C5 0.066 -0.967 1.641 -11 37 14
C6 -1.329 -1.348 1.139 -24 -8 29
C7 -1.179 -1.540 -0.382 -1 30 1
C8 0.188 -0.924 -0.743 28 -29 -9
C9 0.169 -0.142 -2.025 -42 -5 -31
O10 -0.622 -0.232 -2.930 29 2 31
O11 1.240 0.680 -2.092 14 4 2
O12 1.248 1.394 -3.340 3 0 7
H13 0.171 3.077 1.519 -2231 3073 505
H14 1.668 2.572 0.877 37 -53 -4
H15 1.037 1.848 2.349 33 -38 -28
H16 1.736 -0.050 0.553 -12 6 3
H17 0.684 -1.856 1.771 12 -12 -1
H18 0.052 -0.433 2.591 -1 -11 -16
H19 -1.711 -2.238 1.637 9 16 -10
H20 -2.026 -0.534 1.338 13 -16 -6
H21 -1.202 -2.591 -0.660 -2 -20 -4
H22 -1.971 -1.037 -0.928 -4 -5 -2
H23 0.919 -1.721 -0.906 -19 22 6
H24 0.425 1.040 -3.739 -6 1 -7

COC(=O)[C@H](N)CC(N)=O:

atom x y z Fx Fy Fz
C1 1.418 1.009 -2.900 -80 3483 1261
O2 1.058 0.195 -1.775 178 361 -296
C3 -0.149 0.453 -1.262 -202 83 14
O4 -0.914 1.271 -1.709 47 -84 44
C5 -0.419 -0.382 -0.020 9 10 2
N6 -1.841 -0.471 0.283 4 -23 -22
C7 0.351 0.251 1.145 9 0 18
C8 0.465 -0.590 2.408 -33 -7 -2
N9 -0.610 -1.356 2.704 25 37 -47
O10 1.468 -0.546 3.097 6 -2 2
H11 2.416 0.694 -3.178 56 238 108
H12 1.404 2.374 -2.534 56 -4379 -1230
H13 0.720 0.851 -3.717 -73 302 103
H14 -0.030 -1.385 -0.197 -3 -10 2
H15 -2.238 0.461 0.237 -3 11 -2
H16 -2.312 -1.004 -0.438 3 6 11
H17 1.370 0.478 0.843 11 4 -6
H18 -0.132 1.195 1.411 -2 3 0
H19 -1.436 -1.297 2.128 -1 -3 5
H20 -0.590 -1.882 3.558 -3 -26 38

NC/C=C/C=C/C=C/C(=O)O:

atom x y z Fx Fy Fz
N1 4.091 -1.631 2.029 78 92 -71
C2 2.838 -2.265 1.617 1385 3958 -4177
C3 1.756 -1.238 1.544 -27 56 -140
C4 1.009 -1.016 0.452 -5 28 37
C5 -0.036 -0.018 0.391 -19 1 -23
C6 -0.790 0.213 -0.703 17 -8 13
C7 -1.822 1.218 -0.741 -7 8 -3
C8 -2.581 1.474 -1.819 17 -17 0
C9 -3.609 2.522 -1.768 -18 4 -15
O10 -3.868 3.222 -0.820 0 7 10
O11 -4.266 2.627 -2.946 -13 22 1
H12 4.415 -1.004 1.304 18 -15 34
H13 4.811 -2.328 2.163 -8 12 -3
H14 2.613 -2.913 2.290 -1452 -4204 4386
H15 2.897 -2.796 0.661 14 69 -80
H16 1.600 -0.641 2.435 -5 9 25
H17 1.181 -1.606 -0.442 10 -7 -10
H18 -0.211 0.573 1.283 0 2 7
H19 -0.623 -0.373 -1.601 -3 5 8
H20 -1.996 1.806 0.154 5 -5 -4
H21 -2.465 0.931 -2.746 -2 0 3
H22 -4.915 3.333 -2.827 16 -20 4